# Heats of reaction (computed, isolated molecules, 298.15 K, ±4 kJ/mol)

reaction	ΔH (kJ/mol)	ΔG (kJ/mol)	log10 K
COP(=O)(Cc1ccc(C#N)cc1)OC + water, O = methanol, CO + COP(=O)(O)Cc1ccc(C#N)cc1	13.5	8.5	-1.5
COP(=O)(Cc1ccc(C#N)cc1)OC + water, O = COP(=O)(Cc1ccc(C(N)=O)cc1)OC	-72.1	-23.8	4.2
1-(2-oxopropyl)naphthalene, CC(=O)Cc1cccc2ccccc12 + hydrogen, [H][H] = CC(O)Cc1cccc2ccccc12	-61.0	-22.6	4.0
1-(2-oxopropyl)naphthalene, CC(=O)Cc1cccc2ccccc12 + methylamine, CN = CN=C(C)Cc1cccc2ccccc12 + water, O	-2.7	2.2	-0.4